## Computed reaction energies (isolated molecules, 298.15 K, ±0.03 eV)

reaction	type	reaction enthalpy (eV)	ΔG (eV)
OB(O)c1cn[nH]n1 + nitric acid, O[N+](=O)[O-] ⇌ O=[N+]([O-])c1n[nH]nc1B(O)O + water, O	nitration of the aromatic ring with nitric acid	-1.089	-1.021
OB(O)c1cn[nH]n1 + chlorine, ClCl ⇌ OB(O)c1n[nH]nc1Cl + hydrogen chloride, Cl	chlorination of the aromatic ring	-1.100	-1.069
OB(O)c1cnncn1 + nitric acid, O[N+](=O)[O-] ⇌ O=[N+]([O-])c1nncnc1B(O)O + water, O	nitration of the aromatic ring with nitric acid	-1.191	-1.127
OB(O)c1cnncn1 + nitric acid, O[N+](=O)[O-] ⇌ O=[N+]([O-])c1nncc(B(O)O)n1 + water, O	nitration of the aromatic ring with nitric acid	-1.251	-1.193
OB(O)c1cnncn1 + chlorine, ClCl ⇌ OB(O)c1cnnc(Cl)n1 + hydrogen chloride, Cl	chlorination of the aromatic ring	-1.527	-1.497
OB(O)c1cnncn1 + chlorine, ClCl ⇌ OB(O)c1ncnnc1Cl + hydrogen chloride, Cl	chlorination of the aromatic ring	-1.415	-1.371
OB(O)c1cnno1 + nitric acid, O[N+](=O)[O-] ⇌ O=[N+]([O-])c1nnoc1B(O)O + water, O	nitration of the aromatic ring with nitric acid	-1.151	-1.059
OB(O)c1cnno1 + chlorine, ClCl ⇌ OB(O)c1onnc1Cl + hydrogen chloride, Cl	chlorination of the aromatic ring	-1.044	-1.013
OB(O)c1cnns1 + chlorine, ClCl ⇌ OB(O)c1snnc1Cl + hydrogen chloride, Cl	chlorination of the aromatic ring	-1.100	-1.069
OB(O)c1cnns1 + nitric acid, O[N+](=O)[O-] ⇌ O=[N+]([O-])c1nnsc1B(O)O + water, O	nitration of the aromatic ring with nitric acid	-1.204	-1.111
OB(O)c1cnoc1 + chlorine, ClCl ⇌ OB(O)c1cnoc1Cl + hydrogen chloride, Cl	chlorination of the aromatic ring	-1.121	-1.093
OB(O)c1cnoc1 + nitric acid, O[N+](=O)[O-] ⇌ O=[N+]([O-])c1nocc1B(O)O + water, O	nitration of the aromatic ring with nitric acid	-1.154	-1.062
OB(O)c1cnoc1 + chlorine, ClCl ⇌ OB(O)c1conc1Cl + hydrogen chloride, Cl	chlorination of the aromatic ring	-1.108	-1.079
OB(O)c1cnoc1 + nitric acid, O[N+](=O)[O-] ⇌ O=[N+]([O-])c1oncc1B(O)O + water, O	nitration of the aromatic ring with nitric acid	-0.782	-0.719
OB(O)c1cocn1 + chlorine, ClCl ⇌ OB(O)c1ncoc1Cl + hydrogen chloride, Cl	chlorination of the aromatic ring	-1.090	-1.061
OB(O)c1cocn1 + nitric acid, O[N+](=O)[O-] ⇌ O=[N+]([O-])c1ocnc1B(O)O + water, O	nitration of the aromatic ring with nitric acid	-0.882	-0.822
OB(O)c1cocn1 + chlorine, ClCl ⇌ OB(O)c1coc(Cl)n1 + hydrogen chloride, Cl	chlorination of the aromatic ring	-1.124	-1.102
OB(O)c1cocn1 + nitric acid, O[N+](=O)[O-] ⇌ O=[N+]([O-])c1nc(B(O)O)co1 + water, O	nitration of the aromatic ring with nitric acid	-0.849	-0.794
OB(O)c1csc(S)c1 + chlorine, ClCl ⇌ OB(O)c1csc(S)c1Cl + hydrogen chloride, Cl	chlorination of the aromatic ring	-1.287	-1.260
OB(O)c1csc(S)c1 + nitric acid, O[N+](=O)[O-] ⇌ O=[N+]([O-])c1c(B(O)O)csc1S + water, O	nitration of the aromatic ring with nitric acid	-1.041	-0.949
OB(O)c1csc(S)c1 + chlorine, ClCl ⇌ OB(O)c1cc(S)sc1Cl + hydrogen chloride, Cl	chlorination of the aromatic ring	-1.182	-1.150
OB(O)c1csc(S)c1 + nitric acid, O[N+](=O)[O-] ⇌ O=[N+]([O-])c1sc(S)cc1B(O)O + water, O	nitration of the aromatic ring with nitric acid	-1.010	-0.937
OB(O)c1csc(S)n1 + nitric acid, O[N+](=O)[O-] ⇌ O=[N+]([O-])c1sc(S)nc1B(O)O + water, O	nitration of the aromatic ring with nitric acid	-0.715	-0.655
OB(O)c1ncncn1 + nitric acid, O[N+](=O)[O-] ⇌ O=[N+]([O-])c1ncnc(B(O)O)n1 + water, O	nitration of the aromatic ring with nitric acid	-1.003	-0.951
OB(O)c1ncncn1 + chlorine, ClCl ⇌ OB(O)c1ncnc(Cl)n1 + hydrogen chloride, Cl	chlorination of the aromatic ring	-1.296	-1.273
OB(O)c1ncno1 + nitric acid, O[N+](=O)[O-] ⇌ O=[N+]([O-])c1noc(B(O)O)n1 + water, O	nitration of the aromatic ring with nitric acid	-0.752	-0.703
OB(O)c1ncno1 + chlorine, ClCl ⇌ OB(O)c1nc(Cl)no1 + hydrogen chloride, Cl	chlorination of the aromatic ring	-0.863	-0.846
OB(O)c1ncon1 + chlorine, ClCl ⇌ OB(O)c1noc(Cl)n1 + hydrogen chloride, Cl	chlorination of the aromatic ring	-1.325	-1.298
OB(O)c1ncon1 + nitric acid, O[N+](=O)[O-] ⇌ O=[N+]([O-])c1nc(B(O)O)no1 + water, O	nitration of the aromatic ring with nitric acid	-0.683	-0.631
OB(O)c1nnc[nH]1 + chlorine, ClCl ⇌ OB(O)c1nnc(Cl)[nH]1 + hydrogen chloride, Cl	chlorination of the aromatic ring	-1.116	-1.098
OB(O)c1nnc[nH]1 + nitric acid, O[N+](=O)[O-] ⇌ O=[N+]([O-])c1nnc(B(O)O)[nH]1 + water, O	nitration of the aromatic ring with nitric acid	-0.678	-0.631